Conformers, calculated (isolated molecules, atoms numbered as in the SMILES, hydrogens last, ±0.4 kJ/mol)

C=CCC[C@H](N)C=C:

conformer: shape | ΔE (kJ/mol)
1: C1-C2-C3-C4 -122°; C2-C3-C4-C5 65°; C3-C4-C5-N6 -176°; C4-C5-N6-H17 177°; C4-C5-C7-C8 -118° | 0.00
2: C1-C2-C3-C4 119°; C2-C3-C4-C5 177°; C3-C4-C5-N6 -173°; C4-C5-N6-H17 -175°; C4-C5-C7-C8 -122° | 1.89
3: C1-C2-C3-C4 1°; C2-C3-C4-C5 179°; C3-C4-C5-N6 -176°; C4-C5-N6-H17 177°; C4-C5-C7-C8 -119° | 1.91
4: C1-C2-C3-C4 -119°; C2-C3-C4-C5 180°; C3-C4-C5-N6 -173°; C4-C5-N6-H17 -58°; C4-C5-C7-C8 -122° | 2.32
5: C1-C2-C3-C4 -118°; C2-C3-C4-C5 -177°; C3-C4-C5-N6 -61°; C4-C5-N6-H17 -61°; C4-C5-C7-C8 -120° | 2.57

C=CCC[C@H](S)C=C:

1: C1-C2-C3-C4 -120°; C2-C3-C4-C5 64°; C3-C4-C5-S6 -175°; C4-C5-S6-H17 -176°; C4-C5-C7-C8 -123° | 0.00
2: C1-C2-C3-C4 118°; C2-C3-C4-C5 176°; C3-C4-C5-S6 -174°; C4-C5-S6-H17 -176°; C4-C5-C7-C8 -124° | 2.34
3: C1-C2-C3-C4 -119°; C2-C3-C4-C5 -180°; C3-C4-C5-S6 -173°; C4-C5-S6-H17 -175°; C4-C5-C7-C8 -124° | 2.37
4: C1-C2-C3-C4 -119°; C2-C3-C4-C5 64°; C3-C4-C5-S6 -172°; C4-C5-S6-H17 -60°; C4-C5-C7-C8 -121° | 3.43
5: C1-C2-C3-C4 -119°; C2-C3-C4-C5 -174°; C3-C4-C5-S6 -62°; C4-C5-S6-H17 -172°; C4-C5-C7-C8 -123° | 3.59

C=C[C@H](C#CC)N=C=O:

1: C1-C2-C3-C4 -4°; C2-C3-N7-C8 103° | 0.00
2: C1-C2-C3-C4 -119°; C2-C3-N7-C8 104° | 1.80
3: C1-C2-C3-C4 -118°; C2-C3-N7-C8 -114° | 6.83